Computed bonds broken and formed (gas phase, 298.15 K, bond dissociation enthalpies in kJ/mol, ±2 kJ/mol):

OCc1nc(-c2ccccc2)cs1 + [H][H] (hydrogen) -> c1ccccc1 (benzene) + OCc1nccs1: ΔH -8 kJ/mol
  broken: C-C in OCc1nc(-c2ccccc2)cs1 509, H-H in [H][H] (hydrogen) 435
  formed: C-H in c1ccccc1 (benzene) 471, C-H in OCc1nccs1 481